**Calculated bonds broken and formed (isolated molecules, 298.15 K, bond dissociation enthalpies in kcal/mol, from a machine-learned potential, ±0.6 kcal/mol)**

O=C(C[N+](=O)[O-])c1cccc(CO)c1 + Cl (hydrogen chloride) → OCCl + O=C(C[N+](=O)[O-])c1ccccc1: ΔH 6.5 kcal/mol
  broken: C-C in O=C(C[N+](=O)[O-])c1cccc(CO)c1 100.0, Cl-H in Cl (hydrogen chloride) 103.0
  formed: C-Cl in OCCl 83.2, C-H in O=C(C[N+](=O)[O-])c1ccccc1 113.3